## Computed electron affinities of radicals (isolated molecules, 298.15 K, ±2 kJ/mol)

radical: anion, electron affinity (kJ/mol)
- [C]#CCSC(=O)Cc1ccc(C)cc1: [C-]#CCSC(=O)Cc1ccc(C)cc1, 321
- C#CCSC(=O)[CH]c1ccc(C)cc1: C#CCSC(=O)[CH-]c1ccc(C)cc1, 229
- [CH2]C(=O)Nc1ccc(C(=O)O)nc1: [CH2-]C(=O)Nc1ccc(C(=O)O)nc1, 249
- CC(=O)[N]c1ccc(C(=O)O)nc1: CC(=O)[N-]c1ccc(C(=O)O)nc1, 339
- CC(=O)Nc1ccc(C([O])=O)nc1: CC(=O)Nc1ccc(C(=O)[O-])nc1, 349